# Conformers of C[C@]12CCC[C@H](F)[C@H]1N[C@H](S)OC2, calculated (isolated molecules, atoms numbered as in the SMILES, hydrogens last, from a machine-learned potential, ±0.4 kJ/mol)

| conformer | shape | relative energy (kJ/mol) |
| --- | --- | --- |
| 1 | N9-C10-S11-H27 -50°; C1 on C2 equatorial; C13 on C2 axial; F7 on C6 equatorial; N9 on C8 equatorial; C1 on C2 axial; C3 on C2 equatorial; C6 on C8 axial; S11 on C10 equatorial | 0.0 |
| 2 | N9-C10-S11-H27 159°; C1 on C2 equatorial; C13 on C2 axial; F7 on C6 equatorial; N9 on C8 equatorial; C1 on C2 axial; C3 on C2 equatorial; C6 on C8 axial; S11 on C10 equatorial | 3.8 |
| 3 | N9-C10-S11-H27 -50° | 18.5 |
| 4 | N9-C10-S11-H27 -175° | 28.2 |